## Conformers of CS(=O)(=O)[C@]12CCCCC[C@H]1CC[C@H]2/C(F)=C\c1nc[nH]n1, calculated (isolated molecules, atoms numbered as in the SMILES, hydrogens last, ±0.1 kcal/mol)

| conformer | shape | energy above the lowest (kcal/mol) |
| --- | --- | --- |
| 1 | C1-S2-C5-C6 -45°; C13-C14-C15-F16 53°; C15-C17-C18-N19 -12° | 0.00 |
| 2 | C1-S2-C5-C6 -45°; C13-C14-C15-F16 52°; C15-C17-C18-N19 -8° | 0.01 |
| 3 | C1-S2-C5-C6 -51°; C13-C14-C15-F16 55°; C15-C17-C18-N19 -7° | 1.79 |
| 4 | C1-S2-C5-C6 -49°; C13-C14-C15-F16 53°; C15-C17-C18-N19 -179° | 2.58 |
| 5 | C1-S2-C5-C6 -172°; C13-C14-C15-F16 46°; C15-C17-C18-N19 -161° | 3.92 |